Bond lengths and angles of O=[N+]([O-])c1ccc(/C=C\CCF)cc1 (calculated, gas phase, atoms numbered as in the SMILES, hydrogens last)

bond	length (Å)
O1=N2	1.223
N2-O3	1.222
N2-C4	1.467
C4:C5	1.385
C5:C6	1.388
C6:C7	1.399
C7-C8	1.474
C8=C9	1.338
C9-C10	1.497
C10-C11	1.514
C11-F12	1.390
C7:C13	1.400
C13:C14	1.386
C14:C4	1.387
C5-H15	1.078
C6-H16	1.080
C8-H17	1.084
C9-H18	1.085
C10-H19	1.094
C10-H20	1.089
C11-H21	1.090
C11-H22	1.089
C13-H23	1.081
C14-H24	1.078

angle	value (degrees)
O1-N2-O3	124.7
O1-N2-C4	117.6
O3-N2-C4	117.6
N2-C4-C5	118.9
N2-C4-C14	118.9
C5-C4-C14	122.2
C4-C5-C6	118.7
C5-C6-C7	120.7
C6-C7-C8	122.2
C6-C7-C13	118.8
C8-C7-C13	118.9
C7-C8-C9	127.2
C8-C9-C10	127.5
C9-C10-C11	112.9